Computed conformers (isolated molecules, atoms numbered as in the SMILES, hydrogens last, from a machine-learned potential, ±0.1 kcal/mol)

OB(O)C[P@H]CCl:

conformer: shape, relative energy (kcal/mol)
1: H8-O1-B2-O3 0°; O1-B2-O3-H9 179°; O1-B2-C4-P5 -94°; B2-C4-P5-C6 -60°; C4-P5-C6-Cl7 -45°, 0.00
2: H8-O1-B2-O3 180°; O1-B2-O3-H9 0°; O1-B2-C4-P5 -73°; B2-C4-P5-C6 156°; C4-P5-C6-Cl7 -52°, 1.86
3: H8-O1-B2-O3 -179°; O1-B2-O3-H9 178°; O1-B2-C4-P5 -89°; B2-C4-P5-C6 -61°; C4-P5-C6-Cl7 -47°, 2.17

OB(O)C[P@H]Cl:

1: H7-O1-B2-O3 -175°; O1-B2-O3-H8 0°; O1-B2-C4-P5 -57°; B2-C4-P5-Cl6 63°, 0.00
2: H7-O1-B2-O3 0°; O1-B2-O3-H8 177°; O1-B2-C4-P5 -123°; B2-C4-P5-Cl6 -73°, 0.34